Electron affinities of radicals (calculated, isolated molecules, 298.15 K, ±2 kJ/mol)

| radical | anion | electron affinity (kJ/mol) |
| --- | --- | --- |
| [NH]CNC(=O)c1cccc(N)c1 | [NH-]CNC(=O)c1cccc(N)c1 | 139.3 |
| NC[N]C(=O)c1cccc(N)c1 | NC[N-]C(=O)c1cccc(N)c1 | 288.6 |
| [NH]c1cccc(C(=O)NCN)c1 | [NH-]c1cccc(C(=O)NCN)c1 | 190.2 |
| [O][SiH2]CC(F)(F)F | [O-][SiH2]CC(F)(F)F | 365.0 |
| [NH]CC1CCC(C(F)(F)F)C1 | [NH-]CC1CCC(C(F)(F)F)C1 | 113.5 |